Calculated bonds broken and formed (gas phase, 298.15 K, bond dissociation enthalpies in kJ/mol, from a machine-learned potential, ±3 kJ/mol)

CS(=O)(=O)c1cccc2ccc(C(N)=O)cc12 + C (methane) -> CN (methylamine) + CS(=O)(=O)c1cccc2ccc(C=O)cc12: ΔH 120 kJ/mol
  broken: N-C in CS(=O)(=O)c1cccc2ccc(C(N)=O)cc12 417, C-H in C (methane) 438
  formed: N-C in CN (methylamine) 352, C-H in CS(=O)(=O)c1cccc2ccc(C=O)cc12 383